Computed bonds broken and formed (gas phase, 298.15 K, bond dissociation enthalpies in kJ/mol, ±1.8 kJ/mol)

OCCc1cnnnc1 + OO -> OCO + OCc1cnnnc1
Broken: C-C in OCCc1cnnnc1 316, O-O in OO 210
Formed: C-O in OCO 413, C-O in OCc1cnnnc1 338
ΔH = 526 - 751 = -225 kJ/mol

C=CCC(O)O + O -> OCC(O)O + C=C
Broken: C-C in C=CCC(O)O 430, O-H in O 496
Formed: C-O in OCC(O)O 409, C-H in C=C 462
ΔH = 926 - 871 = 55 kJ/mol

CCCC(=O)NCS + O -> ONCS + CCCC=O
Broken: N-C in CCCC(=O)NCS 404, O-H in O 496
Formed: N-O in ONCS 267, C-H in CCCC=O 373
ΔH = 900 - 640 = 260 kJ/mol

CCC1CO1 + F -> FCCC1CO1 + [H][H]
Broken: C-H in CCC1CO1 426, F-H in F 570
Formed: C-F in FCCC1CO1 474, H-H in [H][H] 435
ΔH = 996 - 909 = 87 kJ/mol

C1CCNC1 + O -> ON1CCCC1 + [H][H]
Broken: N-H in C1CCNC1 382, O-H in O 496
Formed: N-O in ON1CCCC1 249, H-H in [H][H] 435
ΔH = 878 - 684 = 194 kJ/mol